# Computed torsional energies of COCc1nccc(Cl)n1 (gas phase, the rest relaxed at each angle, atoms numbered as in the SMILES, hydrogens last, machine-learned potential, ±0.4 kJ/mol)

O2-C3-C4-N5 angle (degrees)	energy (kJ/mol)
0	0.1
60	2.3
120	2.0
180	0.0
240	2.0
300	2.3